Tautomers (computed, isolated molecules, 298.15 K, machine-learned potential, ±2 kJ/mol):

| tautomer A | tautomer B | ΔH (A to B) (kJ/mol) | ΔG (A to B) (kJ/mol) | B at equilibrium (%) |
| --- | --- | --- | --- | --- |
| COCNC(=O)NCNC(C)=O | COCNC(=O)NCN=C(C)O | 46.8 | 52.4 | <1 |
| COCNC(=O)NCNC(C)=O | C=C(O)NCN=C(O)NCOC | 174.3 | 182.5 | <1 |
| COCNC(=O)NCNC(C)=O | C=C(O)NCNC(=O)NCOC | 123.5 | 124.3 | <1 |
| COCNC(=O)NCNC(C)=O | C=C(O)NCNC(O)=NCOC | 174.1 | 178.7 | <1 |
| O=C(Cc1ccc(F)cc1)OO[N+](=O)[O-] | O=[N+]([O-])OOC(O)=Cc1ccc(F)cc1 | 78.2 | 78.0 | <1 |
| CSCC=Cc1cccc(O)c1 | CSCC=CC1=CC=CC(=O)C1 | 62.3 | 59.9 | <1 |
| CSC(N)C(=O)NCC1CC1 | CSC(N)=C(O)NCC1CC1 | 77.0 | 74.1 | <1 |
| CSC(N)C(=O)NCC1CC1 | CSC(=N)C(O)NCC1CC1 | 91.0 | 89.0 | <1 |
| CSC(N)C(=O)NCC1CC1 | CSC(N)C(O)=NCC1CC1 | 58.5 | 57.1 | <1 |
| CC(=O)C(O)CC#N | CC(O)C(O)=CC#N | 29.0 | 30.6 | <1 |
| CC(=O)C(O)CC#N | CC(O)=C(O)CC#N | 40.4 | 39.8 | <1 |
| CC(=O)C(O)CC#N | CC(O)C(=O)CC#N | 11.5 | 11.1 | 1 |
| CC(=O)C(O)CC#N | C=C(O)C(O)CC#N | 51.8 | 53.2 | <1 |
| CSC(C)C(=O)O | CSC(C)=C(O)O | 78.8 | 77.1 | <1 |
| CCC=CC(=O)CC | CC=CCC(=O)CC | 5.6 | 3.3 | 21 |
| CCC=CC(=O)CC | CC=C(O)C=CCC | 39.4 | 36.9 | <1 |
| CCC=CC(=O)CC | CC=CC=C(O)CC | 32.3 | 31.1 | <1 |
| CCC=CC(=O)CC | CC=CCC(O)=CC | 51.1 | 50.2 | <1 |
| CC(=O)NCC#CC[N+](=O)[O-] | C=C(O)NCC#CC=[N+]([O-])O | 133.2 | 138.3 | <1 |
| CC(=O)NCC#CC[N+](=O)[O-] | CC(O)=NCC#CC[N+](=O)[O-] | 47.4 | 51.7 | <1 |
| CC(=O)NCC#CC[N+](=O)[O-] | CC(=O)NCC#CC=[N+]([O-])O | 30.8 | 31.9 | <1 |
| CC(=O)NCC#CC[N+](=O)[O-] | C=C(O)NCC#CC[N+](=O)[O-] | 103.7 | 109.0 | <1 |
| CCNC(=O)C(N)Cl | CCNC(O)C(=N)Cl | 90.2 | 91.3 | <1 |
| CCNC(=O)C(N)Cl | CCN=C(O)C(N)Cl | 63.4 | 64.8 | <1 |
| CCNC(=O)C(N)Cl | CCNC(O)=C(N)Cl | 115.8 | 116.5 | <1 |
| O=C(NCCO)OCCO | OCCN=C(O)OCCO | 75.0 | 77.7 | <1 |
| CN(C)c1cc(N)on1 | CN(C)C1=NOC(=N)C1 | 24.8 | 25.3 | <1 |
| CN(C)c1cc(N)on1 | CN(C)c1cc(=N)o[nH]1 | 63.7 | 64.6 | <1 |
| CC(=O)Nc1ccc2cccnc2c1 | C=C(O)Nc1ccc2cccnc2c1 | 99.5 | 102.6 | <1 |
| CC(=O)Nc1ccc2cccnc2c1 | CC(O)=Nc1ccc2cccnc2c1 | 42.6 | 45.0 | <1 |
| CC(=O)Nc1ccc2cccnc2c1 | CC(=O)N=c1ccc2ccc[nH]c-2c1 | 106.8 | 107.4 | <1 |
| CC(=O)Nc1ccc2cccnc2c1 | C=C(O)N=c1ccc2ccc[nH]c-2c1 | 180.7 | 184.1 | <1 |